Conformers, computed (gas phase, atoms numbered as in the SMILES, hydrogens last, ±0.1 kcal/mol)

**O=C[C@@H](/C=C\C(=O)O)CO**

conformer: shape | relative energy (kcal/mol)
- 1: O1-C2-C3-C4 -119°; C2-C3-C4-C5 -83°; C4-C5-C6-O7 10°; C5-C6-O8-H15 -180°; C2-C3-C9-O10 -64°; hydrogen bond O10-H···O1 2.18 Å | 0.00
- 2: O1-C2-C3-C4 -8°; C2-C3-C4-C5 -147°; C4-C5-C6-O7 -14°; C5-C6-O8-H15 179°; C2-C3-C9-O10 176°; hydrogen bond O10-H···O7 1.97 Å | 1.82
- 3: O1-C2-C3-C4 3°; C2-C3-C4-C5 -164°; C4-C5-C6-O7 -6°; C5-C6-O8-H15 -180°; C2-C3-C9-O10 91°; hydrogen bond O10-H···O7 2.29 Å | 2.46
- 4: O1-C2-C3-C4 -160°; C2-C3-C4-C5 48°; C4-C5-C6-O7 0°; C5-C6-O8-H15 -179°; C2-C3-C9-O10 66°; hydrogen bond O10-H···O1 2.05 Å | 2.69
- 5: O1-C2-C3-C4 6°; C2-C3-C4-C5 -157°; C4-C5-C6-O7 -6°; C5-C6-O8-H15 -180°; C2-C3-C9-O10 -61° | 2.83

18
O=C[C@@H](/C=C\C(=O)O)CO conformer 1, 0.00 kcal/mol
O -0.91 -2.08 -1.62
C -0.24 -1.51 -0.80
C -0.70 -0.30 -0.02
C 0.22 0.85 -0.33
C 1.40 1.11 0.24
C 2.00 0.30 1.32
O 1.60 -0.78 1.71
O 3.08 0.90 1.84
C -2.15 0.04 -0.36
O -2.31 0.41 -1.72
H 0.78 -1.86 -0.56
H -0.61 -0.57 1.04
H -0.13 1.51 -1.11
H 1.97 1.98 -0.06
H 3.41 0.31 2.53
H -2.47 0.90 0.23
H -2.79 -0.81 -0.11
H -2.16 -0.39 -2.22

18
O=C[C@@H](/C=C\C(=O)O)CO conformer 2, 1.82 kcal/mol
O -0.92 -1.10 2.83
C -0.85 -0.03 2.28
C -0.45 0.17 0.84
C 0.03 -1.09 0.21
C 0.97 -1.22 -0.73
C 1.72 -0.09 -1.31
O 1.46 1.09 -1.22
O 2.79 -0.53 -2.00
C -1.67 0.76 0.10
O -1.39 1.08 -1.24
H -1.11 0.89 2.82
H 0.33 0.94 0.83
H -0.44 -2.00 0.58
H 1.25 -2.20 -1.09
H 3.23 0.26 -2.35
H -2.01 1.64 0.65
H -2.48 0.03 0.10
H -0.48 1.39 -1.29

18
O=C[C@@H](/C=C\C(=O)O)CO conformer 3, 2.46 kcal/mol
O -1.64 2.81 0.14
C -1.85 1.63 -0.05
C -0.78 0.57 -0.06
C 0.58 1.12 0.25
C 1.74 0.49 0.02
C 1.83 -0.84 -0.61
O 0.91 -1.57 -0.90
O 3.11 -1.18 -0.85
C -1.21 -0.59 0.87
O -1.93 -1.59 0.18
H -2.87 1.25 -0.21
H -0.77 0.13 -1.07
H 0.61 2.10 0.69
H 2.68 0.96 0.27
H 3.08 -2.05 -1.27
H -1.87 -0.23 1.66
H -0.32 -1.01 1.35
H -1.29 -2.01 -0.41

18
O=C[C@@H](/C=C\C(=O)O)CO conformer 4, 2.69 kcal/mol
O -1.21 2.20 0.62
C -1.03 1.02 0.84
C 0.35 0.41 0.98
C 0.40 -1.08 0.80
C -0.13 -1.82 -0.18
C -0.91 -1.27 -1.30
O -1.16 -0.10 -1.50
O -1.32 -2.25 -2.13
C 1.38 1.14 0.09
O 1.58 2.47 0.51
H -1.88 0.35 1.03
H 0.64 0.62 2.02
H 0.98 -1.62 1.54
H 0.01 -2.89 -0.18
H -1.81 -1.81 -2.84
H 1.04 1.09 -0.94
H 2.34 0.64 0.17
H 0.72 2.89 0.47

**O=C[C@@H](/C=C\C(=O)O)c1ccc(F)cc1**

- 1: O1-C2-C3-C4 -6°; C2-C3-C4-C5 -143°; C4-C5-C6-O7 -7°; C5-C6-O8-H20 180°; C2-C3-C9-C10 132° | 0.00
- 2: O1-C2-C3-C4 -117°; C2-C3-C4-C5 -85°; C4-C5-C6-O7 9°; C5-C6-O8-H20 -180°; C2-C3-C9-C10 124° | 1.50
- 3: O1-C2-C3-C4 -6°; C2-C3-C4-C5 -138°; C4-C5-C6-O7 175°; C5-C6-O8-H20 180°; C2-C3-C9-C10 131° | 2.57

**O=C[C@@H](/C=C/C(=O)O)c1ccco1**

- 1: O1-C2-C3-C4 -2°; C2-C3-C4-C5 126°; C4-C5-C6-O7 -3°; C5-C6-O8-H18 180°; C2-C3-C9-C10 -38° | 0.00
- 2: O1-C2-C3-C4 94°; C2-C3-C4-C5 120°; C4-C5-C6-O7 0°; C5-C6-O8-H18 180°; C2-C3-C9-C10 123° | 0.30
- 3: O1-C2-C3-C4 116°; C2-C3-C4-C5 -109°; C4-C5-C6-O7 0°; C5-C6-O8-H18 180°; C2-C3-C9-C10 111° | 0.36
- 4: O1-C2-C3-C4 89°; C2-C3-C4-C5 122°; C4-C5-C6-O7 180°; C5-C6-O8-H18 -180°; C2-C3-C9-C10 124° | 0.51
- 5: O1-C2-C3-C4 3°; C2-C3-C4-C5 -125°; C4-C5-C6-O7 -177°; C5-C6-O8-H18 -179°; C2-C3-C9-C10 -113° | 0.58

**O=C[C@@H](/C=C\C(=O)O)c1ccco1**

- 1: O1-C2-C3-C4 4°; C2-C3-C4-C5 -149°; C4-C5-C6-O7 -2°; C5-C6-O8-H18 180°; C2-C3-C9-C10 127° | 0.00
- 2: O1-C2-C3-C4 -18°; C2-C3-C4-C5 -72°; C4-C5-C6-O7 4°; C5-C6-O8-H18 -179°; C2-C3-C9-C10 -35° | 1.29

**O=C[C@@H](/C=C\C(F)(F)F)B(O)O**

- 1: O1-C2-C3-C4 -177°; C2-C3-C4-C5 55°; C4-C5-C6-F7 134°; C2-C3-B10-O11 31°; C3-B10-O11-H17 -5°; hydrogen bond O11-H···O1 1.95 Å | 0.00
- 2: O1-C2-C3-C4 137°; C2-C3-C4-C5 -139°; C4-C5-C6-F7 64°; C2-C3-B10-O11 -20°; C3-B10-O11-H17 -179° | 2.14
- 3: O1-C2-C3-C4 178°; C2-C3-C4-C5 57°; C4-C5-C6-F7 132°; C2-C3-B10-O11 37°; C3-B10-O11-H17 -6°; hydrogen bond O11-H···O1 1.99 Å | 2.59

18
O=C[C@@H](/C=C\C(F)(F)F)B(O)O conformer 1, 0.00 kcal/mol
O 1.28 2.33 0.72
C 0.81 1.25 1.00
C 1.08 0.00 0.19
C 0.34 -1.21 0.67
C -0.97 -1.35 0.85
C -2.03 -0.34 0.57
F -3.05 -0.89 -0.09
F -1.59 0.69 -0.17
F -2.53 0.19 1.70
B 0.95 0.29 -1.38
O 1.24 1.51 -1.90
O 0.59 -0.74 -2.18
H 0.16 1.14 1.88
H 2.15 -0.18 0.33
H 0.94 -2.08 0.90
H -1.37 -2.29 1.22
H 1.45 2.14 -1.20
H 0.56 -0.48 -3.10

18
O=C[C@@H](/C=C\C(F)(F)F)B(O)O conformer 2, 2.14 kcal/mol
O -2.79 -0.50 -1.45
C -1.98 0.31 -1.07
C -0.78 -0.03 -0.23
C 0.44 0.68 -0.73
C 1.67 0.19 -0.83
C 2.04 -1.21 -0.48
F 1.44 -2.12 -1.25
F 3.35 -1.41 -0.58
F 1.70 -1.53 0.80
B -1.05 0.46 1.28
O -2.00 1.39 1.48
O -0.33 -0.02 2.33
H -2.10 1.38 -1.33
H -0.66 -1.11 -0.24
H 0.30 1.72 -1.01
H 2.49 0.79 -1.19
H -2.09 1.64 2.41
H 0.35 -0.65 2.09

18
O=C[C@@H](/C=C\C(F)(F)F)B(O)O conformer 3, 2.59 kcal/mol
O -2.30 1.30 1.00
C -1.68 0.35 0.59
C -0.29 0.02 1.07
C 0.28 -1.24 0.47
C 0.46 -1.54 -0.82
C 0.15 -0.67 -1.99
F 1.18 -0.65 -2.84
F -0.11 0.60 -1.66
F -0.91 -1.12 -2.67
B 0.67 1.32 0.98
O 0.17 2.54 1.26
O 1.99 1.22 0.69
H -2.13 -0.33 -0.15
H -0.39 -0.13 2.15
H 0.58 -2.00 1.17
H 0.86 -2.50 -1.10
H -0.78 2.51 1.41
H 2.26 0.33 0.44

**O=C[C@@H](/C=C/C(F)(F)F)C(F)F**

- 1: O1-C2-C3-C4 8°; C2-C3-C4-C5 -124°; C4-C5-C6-F7 4°; C2-C3-C10-F11 60° | 0.00
- 2: O1-C2-C3-C4 -135°; C2-C3-C4-C5 25°; C4-C5-C6-F7 -3°; C2-C3-C10-F11 -72° | 0.58
- 3: O1-C2-C3-C4 6°; C2-C3-C4-C5 -128°; C4-C5-C6-F7 -121°; C2-C3-C10-F11 173° | 0.83
- 4: O1-C2-C3-C4 127°; C2-C3-C4-C5 -32°; C4-C5-C6-F7 120°; C2-C3-C10-F11 179° | 0.94
- 5: O1-C2-C3-C4 -1°; C2-C3-C4-C5 51°; C4-C5-C6-F7 124°; C2-C3-C10-F11 63° | 1.48

17
O=C[C@@H](/C=C/C(F)(F)F)C(F)F conformer 1, 0.00 kcal/mol
O 1.97 -0.28 1.85
C 1.15 0.61 1.86
C 0.09 0.77 0.78
C 0.08 -0.40 -0.16
C 0.23 -0.27 -1.47
C 0.21 -1.43 -2.41
F -0.06 -2.59 -1.80
F 1.39 -1.57 -3.02
F -0.71 -1.26 -3.37
C -1.27 0.97 1.42
F -1.25 2.09 2.19
F -1.55 -0.07 2.24
H 1.14 1.37 2.65
H 0.32 1.69 0.23
H -0.06 -1.38 0.28
H 0.39 0.69 -1.95
H -2.07 1.07 0.69

17
O=C[C@@H](/C=C/C(F)(F)F)C(F)F conformer 2, 0.58 kcal/mol
O 2.02 0.88 1.98
C 0.89 0.96 1.55
C 0.03 -0.24 1.23
C -0.69 -0.12 -0.08
C -0.26 0.64 -1.09
C -0.99 0.73 -2.39
F -2.05 -0.07 -2.44
F -1.41 1.98 -2.61
F -0.18 0.41 -3.41
C 0.83 -1.53 1.32
F 1.69 -1.62 0.28
F -0.02 -2.59 1.24
H 0.41 1.94 1.39
H -0.72 -0.29 2.03
H -1.58 -0.71 -0.21
H 0.64 1.23 -1.04
H 1.40 -1.61 2.24

17
O=C[C@@H](/C=C/C(F)(F)F)C(F)F conformer 3, 0.83 kcal/mol
O -1.86 2.04 -0.33
C -2.13 0.89 -0.14
C -1.09 -0.22 -0.01
C 0.30 0.32 0.01
C 1.25 -0.13 -0.80
C 2.65 0.40 -0.78
F 2.98 0.90 -1.97
F 3.53 -0.58 -0.51
F 2.83 1.36 0.13
C -1.41 -1.04 1.23
F -0.60 -2.12 1.29
F -1.19 -0.30 2.34
H -3.18 0.56 -0.06
H -1.24 -0.89 -0.86
H 0.52 1.11 0.72
H 1.08 -0.91 -1.52
H -2.44 -1.38 1.26

17
O=C[C@@H](/C=C/C(F)(F)F)C(F)F conformer 4, 0.94 kcal/mol
O -0.25 1.83 -2.35
C -0.22 0.76 -1.80
C 0.83 0.38 -0.77
C 0.20 -0.10 0.51
C -0.97 0.35 0.96
C -1.57 -0.11 2.24
F -1.74 0.91 3.09
F -0.83 -1.03 2.86
F -2.78 -0.65 2.03
C 1.74 -0.68 -1.35
F 2.70 -1.01 -0.46
F 1.03 -1.80 -1.62
H -0.97 -0.01 -2.02
H 1.44 1.26 -0.58
H 0.74 -0.83 1.09
H -1.56 1.09 0.43
H 2.23 -0.36 -2.27